## Calculated bond dissociation enthalpy by substituent (isolated molecules, 298.15 K, machine-learned potential, ±0.5 kcal/mol)

{"substituent": "vinyl", "molecule": "C=CCPC=O", "product": "[CH2]C=C + O=C[PH]", "bond_dissociation_enthalpy_kcal_per_mol": 59.3}
{"substituent": "4-methoxyphenyl", "molecule": "COc1ccc(CPC=O)cc1", "product": "[CH2]c1ccc(OC)cc1 + O=C[PH]", "bond_dissociation_enthalpy_kcal_per_mol": 61.8}
{"substituent": "carbamoyl", "molecule": "NC(=O)CPC=O", "product": "[CH2]C(N)=O + O=C[PH]", "bond_dissociation_enthalpy_kcal_per_mol": 72.2}
{"substituent": "2-oxopropyl", "molecule": "CC(=O)CCPC=O", "product": "[CH2]CC(C)=O + O=C[PH]", "bond_dissociation_enthalpy_kcal_per_mol": 74.0}
{"substituent": "H", "molecule": "CPC=O", "product": "[CH3] + O=C[PH]", "bond_dissociation_enthalpy_kcal_per_mol": 74.3}
{"substituent": "trimethylsilyl", "molecule": "C[Si](C)(C)CPC=O", "product": "[CH2][Si](C)(C)C + O=C[PH]", "bond_dissociation_enthalpy_kcal_per_mol": 74.5}